## Conformers (calculated, gas phase, atoms numbered as in the SMILES, hydrogens last, ±0.1 kcal/mol)

### C#CC[C@@H]1N[C@H]1c1ccc(F)cc1

| conformer | shape | relative energy (kcal/mol) |
| --- | --- | --- |
| 1 | C2-C3-C4-N5 37°; N5-C6-C7-C8 -167° | 0.00 |
| 2 | C2-C3-C4-N5 162°; N5-C6-C7-C8 12° | 1.58 |
| 3 | C2-C3-C4-N5 156°; N5-C6-C7-C8 125° | 2.16 |
| 4 | C2-C3-C4-N5 -85°; N5-C6-C7-C8 -61° | 3.10 |

### C#CC[C@@H]1N[C@@H]1c1cccs1

| conformer | shape | relative energy (kcal/mol) |
| --- | --- | --- |
| 1 | C2-C3-C4-N5 162°; N5-C6-C7-C8 10° | 0.00 |
| 2 | C2-C3-C4-N5 -84°; N5-C6-C7-C8 10° | 0.31 |
| 3 | C2-C3-C4-N5 -84°; N5-C6-C7-C8 -173° | 0.36 |
| 4 | C2-C3-C4-N5 166°; N5-C6-C7-C8 29° | 1.85 |
| 5 | C2-C3-C4-N5 165°; N5-C6-C7-C8 -133° | 1.90 |

### C#CC[C@@H]1N[C@H]1c1cccs1

| conformer | shape | relative energy (kcal/mol) |
| --- | --- | --- |
| 1 | C2-C3-C4-N5 37°; N5-C6-C7-C8 2° | 0.00 |
| 2 | C2-C3-C4-N5 159°; N5-C6-C7-C8 101° | 0.93 |
| 3 | C2-C3-C4-N5 156°; N5-C6-C7-C8 -55° | 1.32 |
| 4 | C2-C3-C4-N5 38°; N5-C6-C7-C8 128° | 1.45 |
| 5 | C2-C3-C4-N5 -86°; N5-C6-C7-C8 94° | 1.57 |

### C#CC[C@@H]1N[C@H]1c1ccncc1

| conformer | shape | relative energy (kcal/mol) |
| --- | --- | --- |
| 1 | C2-C3-C4-N5 39°; N5-C6-C7-C8 -169° | 0.00 |
| 2 | C2-C3-C4-N5 -75°; N5-C6-C7-C8 -166° | 1.84 |
| 3 | C2-C3-C4-N5 156°; N5-C6-C7-C8 125° | 2.84 |
| 4 | C2-C3-C4-N5 48°; N5-C6-C7-C8 124° | 4.25 |